## Conformers (calculated, gas phase, atoms numbered as in the SMILES, hydrogens last, ±0.4 kJ/mol)

### CN(CCF)C(=O)CC(N)=O

conformer: shape | relative energy (kJ/mol)
1: C1-N2-C3-C4 -93°; N2-C3-C4-F5 65°; C1-N2-C6-O7 172°; N2-C6-C8-C9 93°; C6-C8-C9-N10 59° | 0.0
2: C1-N2-C3-C4 -91°; N2-C3-C4-F5 63°; C1-N2-C6-O7 179°; N2-C6-C8-C9 -91°; C6-C8-C9-N10 -60° | 0.2
3: C1-N2-C3-C4 -89°; N2-C3-C4-F5 63°; C1-N2-C6-O7 176°; N2-C6-C8-C9 -112°; C6-C8-C9-N10 -50°; hydrogen bond N10-H···O7 2.08 Å | 1.1
4: C1-N2-C3-C4 -86°; N2-C3-C4-F5 63°; C1-N2-C6-O7 173°; N2-C6-C8-C9 175°; C6-C8-C9-N10 12°; hydrogen bond N10-H···O7 1.88 Å | 1.4
5: C1-N2-C3-C4 92°; N2-C3-C4-F5 -63°; C1-N2-C6-O7 1°; N2-C6-C8-C9 -94°; C6-C8-C9-N10 -60° | 3.8

### NS(=O)(=O)c1nnc2c(n1)[C@H](C(F)(F)F)NCN2

1: H19-N1-S2-O3 175°; N1-S2-C5-N6 -11°; C9-C11-C12-F13 -59° | 0.0
2: H19-N1-S2-O3 -176°; N1-S2-C5-N6 -139°; C9-C11-C12-F13 59° | 4.2
3: H19-N1-S2-O3 4°; N1-S2-C5-N6 -121°; C9-C11-C12-F13 -60° | 7.4
4: H19-N1-S2-O3 7°; N1-S2-C5-N6 -126°; C9-C11-C12-F13 63° | 13.5
5: H19-N1-S2-O3 6°; N1-S2-C5-N6 4°; C9-C11-C12-F13 -176° | 16.6

### O=C(O/C=C/CC/C=N/O)C(F)(F)c1nnns1

1: O1-C2-O3-C4 -1°; C2-O3-C4-C5 179°; C4-C5-C6-C7 120°; C5-C6-C7-C8 -65°; C6-C7-C8-N9 117° | 0.0
2: O1-C2-O3-C4 -3°; C2-O3-C4-C5 -179°; C4-C5-C6-C7 -115°; C5-C6-C7-C8 66°; C6-C7-C8-N9 115° | 0.8
3: O1-C2-O3-C4 1°; C2-O3-C4-C5 -177°; C4-C5-C6-C7 -120°; C5-C6-C7-C8 64°; C6-C7-C8-N9 -119° | 1.8
4: O1-C2-O3-C4 3°; C2-O3-C4-C5 -176°; C4-C5-C6-C7 118°; C5-C6-C7-C8 -65°; C6-C7-C8-N9 -117° | 2.2
5: O1-C2-O3-C4 -2°; C2-O3-C4-C5 -177°; C4-C5-C6-C7 -116°; C5-C6-C7-C8 64°; C6-C7-C8-N9 -113° | 2.3

### O=C(O/C=C/CC/C=N\O)C(F)(F)c1nnns1

1: O1-C2-O3-C4 -14°; C2-O3-C4-C5 -162°; C4-C5-C6-C7 -109°; C5-C6-C7-C8 66°; C6-C7-C8-N9 -97° | 0.0
2: O1-C2-O3-C4 -1°; C2-O3-C4-C5 -172°; C4-C5-C6-C7 -5°; C5-C6-C7-C8 -68°; C6-C7-C8-N9 123° | 2.8
3: O1-C2-O3-C4 -3°; C2-O3-C4-C5 -177°; C4-C5-C6-C7 -6°; C5-C6-C7-C8 -68°; C6-C7-C8-N9 123° | 3.0
4: O1-C2-O3-C4 2°; C2-O3-C4-C5 -178°; C4-C5-C6-C7 -116°; C5-C6-C7-C8 -179°; C6-C7-C8-N9 -80° | 6.8
5: O1-C2-O3-C4 -3°; C2-O3-C4-C5 172°; C4-C5-C6-C7 -124°; C5-C6-C7-C8 -65°; C6-C7-C8-N9 101° | 7.7